**Tautomeric equilibria, calculated (isolated molecules, 298.15 K, ±2 kJ/mol)**

tautomer A: tautomer B, ΔH (A to B) (kJ/mol), ΔG (A to B) (kJ/mol), B at equilibrium (%)
NC(=O)C1CCC(=O)C(CO)C1: NC(=O)C1CCC(O)=C(CO)C1, 37, 35, <1
NC(=O)C1CCC(=O)C(CO)C1: NC(=O)C1CC=C(O)C(CO)C1, 42, 43, <1
NC(=O)C1CCC(=O)C(CO)C1: NC(O)=C1CCC(O)=C(CO)C1, 137, 139, <1
NC(=O)C1CCC(=O)C(CO)C1: NC(O)=C1CC=C(O)C(CO)C1, 137, 141, <1
CNC1C(C(N)=O)c2cc(C(F)(F)F)cnc2C1C(C)(C)C: CNC1C(=C(N)O)c2cc(C(F)(F)F)cnc2C1C(C)(C)C, 58, 58, <1
CNC1C(C(N)=O)c2cc(C(F)(F)F)cnc2C1C(C)(C)C: CNC1C(C(=N)O)c2cc(C(F)(F)F)cnc2C1C(C)(C)C, 51, 54, <1
NC(=O)c1nc(C2CC2)co1: N=C(O)c1nc(C2CC2)co1, 53, 55, <1
CC(C[Si](C)(C)C)OC(=O)C[N+](=O)[O-]: CC(C[Si](C)(C)C)OC(=O)C=[N+]([O-])O, 46, 46, <1
CC(C[Si](C)(C)C)OC(=O)C[N+](=O)[O-]: CC(C[Si](C)(C)C)OC(O)=C=[N+]([O-])O, 237, 238, <1
CC(C[Si](C)(C)C)OC(=O)C[N+](=O)[O-]: CC(C[Si](C)(C)C)OC(O)=C[N+](=O)[O-], 40, 45, <1